## Computed heats of reaction (gas phase, 298.15 K, from a machine-learned potential, ±3 kJ/mol)

{"reaction": "NCc1cccc(CO)c1 + ClCl = NCc1cccc(CO)c1Cl + Cl", "type": "chlorination of the aromatic ring", "reaction_enthalpy_kj_per_mol": -127.6, "gibbs_energy_of_reaction_kj_per_mol": -121.7, "log10_k": 21.3}
{"reaction": "NCc1cccc(CO)c1 + O[N+](=O)[O-] = NCc1cc(CO)cc([N+](=O)[O-])c1 + O", "type": "nitration of the aromatic ring with nitric acid", "reaction_enthalpy_kj_per_mol": -127.6, "gibbs_energy_of_reaction_kj_per_mol": -121.9, "log10_k": 21.4}
{"reaction": "NCc1cccc(CO)c1 + ClCl = NC(Cl)c1cccc(CO)c1 + Cl", "type": "chlorination of a saturated carbon", "reaction_enthalpy_kj_per_mol": -142.0, "gibbs_energy_of_reaction_kj_per_mol": -136.9, "log10_k": 24.0}
{"reaction": "NCc1cccc(CO)c1 + ClCl = NCc1cc(Cl)cc(CO)c1 + Cl", "type": "chlorination of the aromatic ring", "reaction_enthalpy_kj_per_mol": -124.1, "gibbs_energy_of_reaction_kj_per_mol": -121.9, "log10_k": 21.3}
{"reaction": "NCc1cccc(CO)c1 + O[N+](=O)[O-] = NCc1cccc(CO)c1[N+](=O)[O-] + O", "type": "nitration of the aromatic ring with nitric acid", "reaction_enthalpy_kj_per_mol": -122.7, "gibbs_energy_of_reaction_kj_per_mol": -110.9, "log10_k": 19.4}
{"reaction": "NCc1cccc(CO)c1 + C = CN + Cc1cccc(CO)c1", "type": "exchange of groups with methane", "reaction_enthalpy_kj_per_mol": 16.7, "gibbs_energy_of_reaction_kj_per_mol": 6.6, "log10_k": -1.2}
{"reaction": "NCc1cccc(CO)c1 + C = CO + Cc1cccc(CN)c1", "type": "exchange of groups with methane", "reaction_enthalpy_kj_per_mol": 19.8, "gibbs_energy_of_reaction_kj_per_mol": 9.5, "log10_k": -1.7}
{"reaction": "NCc1cccc(CO)c1 + ClCl = NCc1cccc(C(O)Cl)c1 + Cl", "type": "chlorination of a saturated carbon", "reaction_enthalpy_kj_per_mol": -137.8, "gibbs_energy_of_reaction_kj_per_mol": -133.9, "log10_k": 23.5}
{"reaction": "Cc1ccc(PCN(C)C)cc1 + O[N+](=O)[O-] = Cc1ccc(PCN(C)C)cc1[N+](=O)[O-] + O", "type": "nitration of the aromatic ring with nitric acid", "reaction_enthalpy_kj_per_mol": -121.6, "gibbs_energy_of_reaction_kj_per_mol": -111.4, "log10_k": 19.5}
{"reaction": "Cc1ccc(PCN(C)C)cc1 + ClCl = Cc1ccc(PCN(C)CCl)cc1 + Cl", "type": "chlorination of a saturated carbon", "reaction_enthalpy_kj_per_mol": -145.2, "gibbs_energy_of_reaction_kj_per_mol": -142.4, "log10_k": 24.9}
{"reaction": "Cc1ccc(PCN(C)C)cc1 + ClCl = Cc1ccc(PCN(C)C)cc1Cl + Cl", "type": "chlorination of the aromatic ring", "reaction_enthalpy_kj_per_mol": -127.8, "gibbs_energy_of_reaction_kj_per_mol": -122.2, "log10_k": 21.4}
{"reaction": "Cc1ccc(PCN(C)C)cc1 + ClCl = Cc1ccc(PC(Cl)N(C)C)cc1 + Cl", "type": "chlorination of a saturated carbon", "reaction_enthalpy_kj_per_mol": -145.3, "gibbs_energy_of_reaction_kj_per_mol": -143.0, "log10_k": 25.0}
{"reaction": "Cc1ccc(PCN(C)C)cc1 + ClCl = Cc1ccc(PCN(C)C)c(Cl)c1 + Cl", "type": "chlorination of the aromatic ring", "reaction_enthalpy_kj_per_mol": -124.4, "gibbs_energy_of_reaction_kj_per_mol": -121.1, "log10_k": 21.2}
{"reaction": "Cc1ccc(PCN(C)C)cc1 + O[N+](=O)[O-] = Cc1ccc(PCN(C)C)c([N+](=O)[O-])c1 + O", "type": "nitration of the aromatic ring with nitric acid", "reaction_enthalpy_kj_per_mol": -121.4, "gibbs_energy_of_reaction_kj_per_mol": -111.1, "log10_k": 19.5}
{"reaction": "OB(O)C=CC=NBr + C=CC=C = OB(O)C1CC=CCC1C=NBr", "type": "Diels-Alder reaction with 1,3-butadiene", "reaction_enthalpy_kj_per_mol": -150.7, "gibbs_energy_of_reaction_kj_per_mol": -85.6, "log10_k": 15.0}
{"reaction": "OB(O)C=CC=NBr + Br = OB(O)CC(Br)C=NBr", "type": "addition of hydrogen bromide to the C=C bond", "reaction_enthalpy_kj_per_mol": -56.0, "gibbs_energy_of_reaction_kj_per_mol": -8.8, "log10_k": 1.5}
{"reaction": "OB(O)C=CC=NBr + O = OB(O)C(O)CC=NBr", "type": "addition of water to the C=C bond", "reaction_enthalpy_kj_per_mol": -16.7, "gibbs_energy_of_reaction_kj_per_mol": 30.1, "log10_k": -5.3}
{"reaction": "OB(O)C=CC=NBr + Cl = OB(O)CC(Cl)C=NBr", "type": "addition of hydrogen chloride to the C=C bond", "reaction_enthalpy_kj_per_mol": -39.2, "gibbs_energy_of_reaction_kj_per_mol": 8.6, "log10_k": -1.5}
{"reaction": "OB(O)C=CC=NBr + C = C=CB(O)O + CC=NBr", "type": "exchange of groups with methane", "reaction_enthalpy_kj_per_mol": 33.6, "gibbs_energy_of_reaction_kj_per_mol": 23.3, "log10_k": -4.1}
{"reaction": "OB(O)C=CC=NBr + O = OB(O)CC(O)C=NBr", "type": "addition of water to the C=C bond", "reaction_enthalpy_kj_per_mol": -33.0, "gibbs_energy_of_reaction_kj_per_mol": 16.4, "log10_k": -2.9}
{"reaction": "OB(O)C=CC=NBr + [H][H] = OB(O)C=CCNBr", "type": "hydrogenation of the C=N bond", "reaction_enthalpy_kj_per_mol": -63.0, "gibbs_energy_of_reaction_kj_per_mol": -27.5, "log10_k": 4.8}
{"reaction": "OB(O)C=CC=NBr + C = C=NBr + CC=CB(O)O", "type": "exchange of groups with methane", "reaction_enthalpy_kj_per_mol": 41.2, "gibbs_energy_of_reaction_kj_per_mol": 33.2, "log10_k": -5.8}
{"reaction": "C#Cc1cccc(C(=O)Cc2ccccc2)c1 + ClCl = C#Cc1cccc(C(=O)Cc2cccc(Cl)c2)c1 + Cl", "type": "chlorination of the aromatic ring", "reaction_enthalpy_kj_per_mol": -123.1, "gibbs_energy_of_reaction_kj_per_mol": -119.6, "log10_k": 21.0}
{"reaction": "C#Cc1cccc(C(=O)Cc2ccccc2)c1 + [H][H] = C#Cc1cccc(C(O)Cc2ccccc2)c1", "type": "hydrogenation of the C=O bond", "reaction_enthalpy_kj_per_mol": -59.9, "gibbs_energy_of_reaction_kj_per_mol": -23.9, "log10_k": 4.2}
{"reaction": "C#Cc1cccc(C(=O)Cc2ccccc2)c1 + CN = C#Cc1cccc(C(Cc2ccccc2)=NC)c1 + O", "type": "imine formation with methylamine", "reaction_enthalpy_kj_per_mol": -2.7, "gibbs_energy_of_reaction_kj_per_mol": 3.2, "log10_k": -0.6}
{"reaction": "C#Cc1cccc(C(=O)Cc2ccccc2)c1 + C = C#Cc1cccc(C(C)=O)c1 + Cc1ccccc1", "type": "exchange of groups with methane", "reaction_enthalpy_kj_per_mol": 8.6, "gibbs_energy_of_reaction_kj_per_mol": -7.4, "log10_k": 1.3}
{"reaction": "C#Cc1cccc(C(=O)Cc2ccccc2)c1 + ClCl = C#Cc1cccc(C(=O)C(Cl)c2ccccc2)c1 + Cl", "type": "chlorination of a saturated carbon", "reaction_enthalpy_kj_per_mol": -106.9, "gibbs_energy_of_reaction_kj_per_mol": -103.8, "log10_k": 18.2}
{"reaction": "C#Cc1cccc(C(=O)Cc2ccccc2)c1 + C#N = C#Cc1cccc(C(O)(C#N)Cc2ccccc2)c1", "type": "addition of hydrogen cyanide to the carbonyl group", "reaction_enthalpy_kj_per_mol": -41.5, "gibbs_energy_of_reaction_kj_per_mol": 6.1, "log10_k": -1.1}
{"reaction": "C#Cc1cccc(C(=O)Cc2ccccc2)c1 + C = C#Cc1cccc(C=O)c1 + CCc1ccccc1", "type": "exchange of groups with methane", "reaction_enthalpy_kj_per_mol": 34.7, "gibbs_energy_of_reaction_kj_per_mol": 20.6, "log10_k": -3.6}
{"reaction": "C#Cc1cccc(C(=O)Cc2ccccc2)c1 + [H][H] = C=Cc1cccc(C(=O)Cc2ccccc2)c1", "type": "hydrogenation of the C#C bond to C=C", "reaction_enthalpy_kj_per_mol": -173.3, "gibbs_energy_of_reaction_kj_per_mol": -136.3, "log10_k": 23.9}